# Conformers (computed, isolated molecules, atoms numbered as in the SMILES, hydrogens last, from a machine-learned potential, ±0.4 kJ/mol)

## C=C(C)CCCC#CC

conformer: shape, ΔE (kJ/mol)
1: C1-C2-C4-C5 -114°; C2-C4-C5-C6 62°; C4-C5-C6-C7 62°, 0.0
2: C1-C2-C4-C5 -114°; C2-C4-C5-C6 62°; C4-C5-C6-C7 62°, 0.0
3: C1-C2-C4-C5 -119°; C2-C4-C5-C6 59°; C4-C5-C6-C7 178°, 1.5
4: C1-C2-C4-C5 2°; C2-C4-C5-C6 -180°; C4-C5-C6-C7 63°, 1.7
5: C1-C2-C4-C5 1°; C2-C4-C5-C6 -180°; C4-C5-C6-C7 63°, 1.8

## C=C(C)CCCC(=O)OC

1: C1-C2-C4-C5 -116°; C2-C4-C5-C6 56°; C4-C5-C6-C7 65°; C5-C6-C7-O8 19°; C6-C7-O9-C10 -178°, 0.0
2: C1-C2-C4-C5 -118°; C2-C4-C5-C6 60°; C4-C5-C6-C7 180°; C5-C6-C7-O8 4°; C6-C7-O9-C10 -179°, 1.9
3: C1-C2-C4-C5 -111°; C2-C4-C5-C6 -180°; C4-C5-C6-C7 70°; C5-C6-C7-O8 16°; C6-C7-O9-C10 -178°, 2.0
4: C1-C2-C4-C5 109°; C2-C4-C5-C6 179°; C4-C5-C6-C7 69°; C5-C6-C7-O8 16°; C6-C7-O9-C10 -178°, 3.4
5: C1-C2-C4-C5 113°; C2-C4-C5-C6 -179°; C4-C5-C6-C7 179°; C5-C6-C7-O8 3°; C6-C7-O9-C10 -180°, 3.9